Molecules relaxed and distorted, calculated positions (Å). Atoms in the order of the SMILES, hydrogens last

# CP(C)CC(=O)OC(=O)CF

Relaxed:
21
positions
C -0.24 -2.70 0.14
P 0.61 -1.92 -1.28
C 1.97 -1.07 -0.40
C -0.56 -0.50 -1.62
C -0.77 0.39 -0.44
O -1.54 0.20 0.45
O 0.13 1.43 -0.47
C 0.20 2.41 0.52
O 1.19 3.05 0.58
C -1.03 2.64 1.38
F -0.87 3.83 2.04
H -1.17 -3.16 -0.19
H 0.41 -3.50 0.51
H -0.45 -2.01 0.95
H 2.70 -1.83 -0.11
H 1.65 -0.55 0.49
H 2.47 -0.36 -1.07
H -0.15 0.07 -2.46
H -1.51 -0.94 -1.90
H -1.13 1.84 2.11
H -1.93 2.68 0.77

0.55 eV higher:
21
positions
C -0.22 -2.73 0.12
P 0.65 -1.88 -1.26
C 1.93 -1.06 -0.41
C -0.54 -0.51 -1.63
C -0.77 0.35 -0.48
O -1.57 0.20 0.49
O 0.11 1.47 -0.47
C 0.23 2.40 0.54
O 1.19 3.05 0.59
C -1.05 2.65 1.37
F -0.88 3.85 2.04
H -1.19 -3.14 -0.18
H 0.44 -3.51 0.50
H -0.46 -2.02 0.97
H 2.68 -1.82 -0.15
H 1.66 -0.57 0.48
H 2.49 -0.37 -1.05
H -0.15 0.06 -2.46
H -1.49 -0.96 -1.87
H -1.13 1.83 2.12
H -1.94 2.69 0.80

# Fc1ccc(-c2ccc(Cl)cc2)s1

0.75 eV higher:
19
positions
F -3.06 -0.95 3.65
C -2.41 -0.57 2.49
C -3.11 -0.03 1.42
C -2.19 0.25 0.40
C -0.87 -0.10 0.70
C 0.36 -0.03 -0.13
C 0.31 0.49 -1.40
C 1.35 0.61 -2.20
C 2.61 0.19 -1.74
Cl 4.00 0.39 -2.70
C 2.73 -0.31 -0.51
C 1.60 -0.44 0.38
S -0.78 -0.80 2.29
H -4.15 0.18 1.40
H -2.44 0.72 -0.51
H -0.69 0.82 -1.77
H 1.25 1.10 -3.17
H 3.70 -0.77 -0.02
H 1.71 -0.85 1.33

Relaxed:
19
positions
F -3.04 -0.97 3.65
C -2.48 -0.60 2.51
C -3.09 -0.04 1.44
C -2.15 0.22 0.40
C -0.87 -0.14 0.71
C 0.34 -0.01 -0.11
C 0.27 0.53 -1.40
C 1.40 0.66 -2.19
C 2.62 0.23 -1.70
Cl 4.04 0.39 -2.69
C 2.73 -0.31 -0.43
C 1.59 -0.43 0.35
S -0.78 -0.82 2.30
H -4.15 0.17 1.40
H -2.43 0.67 -0.54
H -0.68 0.87 -1.79
H 1.33 1.08 -3.18
H 3.69 -0.64 -0.06
H 1.68 -0.86 1.34

# C[S@](=O)COO

0.25 eV higher:
12
positions
C 0.24 -0.47 -1.60
S 0.87 0.67 -0.40
O 1.80 -0.13 0.50
C -0.69 0.85 0.54
O -1.02 -0.33 1.08
O -0.27 -0.53 2.25
H -0.24 -1.34 -1.04
H 1.11 -0.83 -2.13
H -0.47 0.00 -2.24
H -0.52 1.58 1.32
H -1.48 1.17 -0.15
H 0.58 -0.66 1.91

Relaxed:
12
positions
C 0.25 -0.50 -1.59
S 0.89 0.67 -0.40
O 1.77 -0.12 0.52
C -0.68 0.87 0.53
O -1.07 -0.35 1.10
O -0.26 -0.54 2.29
H -0.22 -1.32 -1.06
H 1.11 -0.85 -2.16
H -0.46 0.01 -2.25
H -0.50 1.62 1.30
H -1.46 1.17 -0.16
H 0.62 -0.68 1.88